# Computed reaction energies (gas phase, 298.15 K, from a machine-learned potential, ±0.03 eV)

| reaction | type | ΔH (eV) | ΔG (eV) |
| --- | --- | --- | --- |
| CC(C)(N)CO + C ⇌ CC(C)N + CCO | exchange of groups with methane | 0.360 | 0.237 |
| CC(C)(N)CO ⇌ CC(C)(N)C=O + [H][H] | loss of hydrogen from the alcohol | 0.827 | 0.412 |
| OCCc1ccc(C2CCC2)cc1 + ClCl ⇌ OCCc1ccc(C2CCC2)cc1Cl + Cl | chlorination of the aromatic ring | -1.304 | -1.272 |
| OCCc1ccc(C2CCC2)cc1 ⇌ C=Cc1ccc(C2CCC2)cc1 + O | loss of water | 0.321 | -0.168 |
| COC(=O)C(O)c1ccccc1 + ClCl ⇌ O=C(OCCl)C(O)c1ccccc1 + Cl | chlorination of a saturated carbon | -1.193 | -1.157 |
| COC(=O)C(O)c1ccccc1 + O ⇌ CO + O=C(O)C(O)c1ccccc1 | hydrolysis of the C(=O)-O bond | 0.237 | 0.185 |